**Tautomers, computed (isolated molecules, 298.15 K, from a machine-learned potential, ±0.7 kcal/mol)**

tautomer A: tautomer B | ΔH (A to B) (kcal/mol) | ΔG (A to B) (kcal/mol)
Oc1ccc(C(F)F)c2c(F)cccc12: O=C1CC=C(C(F)F)c2c(F)cccc21 | 9.7 | 9.3